Relaxed molecules: calculated positions (Å); atoms in the order of the SMILES, hydrogens last

**CC(=O)Nc1ccno1**

Positions:
C1 1.571 2.305 0.053
C2 0.409 1.367 -0.140
O3 -0.695 1.728 -0.481
N4 0.692 0.046 0.137
C5 -0.238 -0.967 0.075
C6 -1.558 -1.033 -0.235
C7 -1.832 -2.417 -0.079
N8 -0.788 -3.114 0.285
O9 0.252 -2.173 0.387
H10 2.527 1.830 -0.156
H11 1.574 2.650 1.087
H12 1.435 3.162 -0.595
H13 1.623 -0.218 0.407
H14 -2.206 -0.230 -0.521
H15 -2.767 -2.935 -0.223

Double bond: C2=O3
Aromatic bonds: C5:C6, C5:O9, C6:C7, C7:N8, N8:O9

Angles: C1–C2–O3 124°, C1–C2–N4 114°, O3–C2–N4 122°, C2–N4–C5 124°, N4–C5–C6 135°, N4–C5–O9 114°, C6–C5–O9 111°, C5–C6–C7 102°, C6–C7–N8 113°, C7–N8–O9 105°, C5–O9–N8 108°

**C=C[C@H](O/C=C/[S@@](C)=O)C(=O)O**

Positions:
C1 -0.750 1.184 -3.674
C2 -1.264 0.920 -2.477
C3 -0.441 0.409 -1.337
O4 -1.146 -0.675 -0.757
C5 -0.503 -1.351 0.221
C6 0.731 -1.136 0.681
S7 1.328 -2.236 1.935
C8 1.515 -0.988 3.215
O9 0.191 -3.095 2.344
C10 -0.211 1.533 -0.330
O11 0.824 2.135 -0.223
O12 -1.313 1.803 0.383
H13 0.298 1.017 -3.885
H14 -1.364 1.576 -4.470
H15 -2.311 1.086 -2.257
H16 0.543 0.090 -1.683
H17 -1.112 -2.143 0.637
H18 1.426 -0.391 0.322
H19 1.888 -1.494 4.102
H20 0.537 -0.549 3.403
H21 2.227 -0.235 2.882
H22 -1.092 2.539 0.968

Double bonds: C1=C2, C5=C6, S7=O9, C10=O11

Angles: C1–C2–C3 123°, C2–C3–O4 107°, C2–C3–C10 110°, O4–C3–C10 112°, C3–O4–C5 116°, O4–C5–C6 128°, C5–C6–S7 117°, C6–S7–C8 96°, C6–S7–O9 107°, C8–S7–O9 107°, C3–C10–O11 124°, C3–C10–O12 112°, O11–C10–O12 124°

**CC(C)(C)C#CCC(C)(C)C**

Positions:
C1 -0.058 -2.908 -1.857
C2 0.596 -2.402 -0.568
C3 -0.170 -2.939 0.644
C4 2.051 -2.877 -0.507
C5 0.566 -0.932 -0.550
C6 0.549 0.276 -0.542
C7 0.512 1.738 -0.515
C8 -0.507 2.323 0.479
C9 -0.420 3.845 0.401
C10 -0.176 1.866 1.897
C11 -1.917 1.874 0.108
H12 -1.096 -2.582 -1.915
H13 0.471 -2.530 -2.731
H14 -0.035 -3.999 -1.881
H15 0.280 -2.587 1.571
H16 -0.152 -4.029 0.641
H17 -1.209 -2.610 0.620
H18 2.615 -2.501 -1.360
H19 2.531 -2.526 0.404
H20 2.085 -3.968 -0.521
H21 1.507 2.116 -0.261
H22 0.280 2.108 -1.517
H23 -0.646 4.199 -0.607
H24 -1.132 4.304 1.087
H25 0.579 4.194 0.668
H26 -0.873 2.308 2.610
H27 0.833 2.169 2.177
H28 -0.241 0.781 1.979
H29 -2.645 2.303 0.797
H30 -2.176 2.198 -0.902
H31 -2.003 0.789 0.149

Triple bond: C5#C6

Angles: C1–C2–C3 110°, C1–C2–C4 110°, C1–C2–C5 109°, C3–C2–C4 110°, C3–C2–C5 109°, C4–C2–C5 109°, C2–C5–C6 180°, C5–C6–C7 179°, C6–C7–C8 114°, C7–C8–C9 108°, C7–C8–C10 110°, C7–C8–C11 110°, C9–C8–C10 109°, C9–C8–C11 109°, C10–C8–C11 110°

**CC[C@](N)(C#N)CCN**

Positions:
C1 -0.322 2.493 0.668
C2 -1.270 1.414 0.167
C3 -0.558 0.140 -0.320
N4 0.269 0.466 -1.476
C5 -1.620 -0.840 -0.667
N6 -2.446 -1.599 -0.955
C7 0.317 -0.466 0.788
C8 0.818 -1.883 0.539
N9 1.727 -1.935 -0.610
H10 0.446 2.702 -0.074
H11 -0.873 3.411 0.864
H12 0.168 2.199 1.595
H13 -1.859 1.798 -0.669
H14 -1.981 1.136 0.947
H15 -0.314 0.752 -2.252
H16 0.795 -0.359 -1.750
H17 -0.259 -0.466 1.716
H18 1.165 0.206 0.927
H19 -0.029 -2.535 0.322
H20 1.277 -2.248 1.462
H21 2.605 -1.488 -0.379
H22 1.942 -2.896 -0.841

Triple bond: C5#N6

Angles: C1–C2–C3 114°, C2–C3–N4 109°, C2–C3–C5 107°, C2–C3–C7 111°, N4–C3–C5 112°, N4–C3–C7 110°, C5–C3–C7 108°, C3–C5–N6 179°, C3–C7–C8 116°, C7–C8–N9 111°